# Calculated heats of reaction (gas phase, 298.15 K, machine-learned potential, ±0.9 kcal/mol)

reaction	heat of reaction (kcal/mol)	Gibbs energy of reaction (kcal/mol)
O=[N+]([O-])c1ccc(C2NC2CCl)cc1 + chlorine (ClCl) → O=[N+]([O-])c1ccc(C2NC2C(Cl)Cl)cc1 + hydrogen chloride (Cl)	-26.6	-25.6
O=[N+]([O-])c1ccc(C2NC2CCl)cc1 + nitric acid (O[N+](=O)[O-]) → O=[N+]([O-])c1ccc(C2NC2CCl)cc1[N+](=O)[O-] + water (O)	-19.4	-17.4
O=[N+]([O-])c1ccc(C2NC2CCl)cc1 + nitric acid (O[N+](=O)[O-]) → O=[N+]([O-])c1ccc(C2NC2CCl)c([N+](=O)[O-])c1 + water (O)	-25.9	-23.7
O=[N+]([O-])c1ccc(C2NC2CCl)cc1 + methane (C) → CC1NC1c1ccc([N+](=O)[O-])cc1 + chloromethane (CCl)	3.6	2.0